# Computed electron affinities of radicals (gas phase, 298.15 K, ±0.02 eV)

radical,anion,electron affinity (eV)
CSCC=CCC[O],CSCC=CCC[O-],2.267
CSCC=CC[NH],CSCC=CC[NH-],1.098